## Conformers, computed (isolated molecules, atoms numbered as in the SMILES, hydrogens last, machine-learned potential, ±0.1 kcal/mol)

### O=C(C/C=C\[C@@H]1SC[C@@H]2CSCS[C@H]21)c1cc[nH]n1

conformer: shape | energy above the lowest (kcal/mol)
- 1: O1-C2-C3-C4 101°; C2-C3-C4-C5 111°; C4-C5-C6-S7 -121°; O1-C2-C15-C16 -5°; C8 on C9 equatorial; C6 on C14 equatorial | 0.00
- 2: O1-C2-C3-C4 -105°; C2-C3-C4-C5 78°; C4-C5-C6-S7 -125°; O1-C2-C15-C16 3°; C8 on C9 equatorial; C6 on C14 equatorial | 2.11
- 3: O1-C2-C3-C4 12°; C2-C3-C4-C5 151°; C4-C5-C6-S7 -121°; O1-C2-C15-C16 2°; C8 on C9 equatorial; C6 on C14 equatorial | 2.24
- 4: O1-C2-C3-C4 -112°; C2-C3-C4-C5 99°; C4-C5-C6-S7 66°; O1-C2-C15-C16 4°; C8 on C9 equatorial; C6 on C14 equatorial | 2.48

### O=C(C/C=C/[C@@H]1SCC[C@H]2CCNCC[C@@H]21)c1nnc(F)[nH]1

- 1: O1-C2-C3-C4 109°; C2-C3-C4-C5 -102°; C4-C5-C6-S7 -115°; O1-C2-C17-N18 177°; C5 on C6 axial; C11 on C10 equatorial; C15 on C16 equatorial | 0.00
- 2: O1-C2-C3-C4 -121°; C2-C3-C4-C5 74°; C4-C5-C6-S7 125°; O1-C2-C17-N18 -177°; C5 on C6 axial; C11 on C10 equatorial; C15 on C16 equatorial | 0.63
- 3: O1-C2-C3-C4 -119°; C2-C3-C4-C5 89°; C4-C5-C6-S7 110°; O1-C2-C17-N18 -177°; C5 on C6 axial; C11 on C10 equatorial; C15 on C16 equatorial | 0.63
- 4: O1-C2-C3-C4 -119°; C2-C3-C4-C5 102°; C4-C5-C6-S7 122°; O1-C2-C17-N18 -179°; C5 on C6 axial; C11 on C10 equatorial; C15 on C16 equatorial | 0.81
- 5: O1-C2-C3-C4 100°; C2-C3-C4-C5 102°; C4-C5-C6-S7 -125°; O1-C2-C17-N18 175°; C5 on C6 axial; C11 on C10 equatorial; C15 on C16 equatorial | 0.90

### O=C(C/C=C\c1ccccc1)[C@@H]1Cc2cncnc2C1

- 1: O1-C2-C3-C4 108°; C2-C3-C4-C5 99°; C4-C5-C6-C7 -121°; O1-C2-C12-C13 116° | 0.00
- 2: O1-C2-C3-C4 72°; C2-C3-C4-C5 118°; C4-C5-C6-C7 49°; O1-C2-C12-C13 0° | 1.00
- 3: O1-C2-C3-C4 1°; C2-C3-C4-C5 101°; C4-C5-C6-C7 128°; O1-C2-C12-C13 13° | 1.42